Effects of one substituent (computed, gas phase, 298.15 K, from a machine-learned potential, ±2 kJ/mol)

**Bond dissociation enthalpy**

substituent,molecule,product,bond dissociation enthalpy (kJ/mol)
vinyl,C=CCC(C)(C)C(C)=O,C=C[CH]C(C)(C)C(C)=O + [H],360
phenyl,CC(=O)C(C)(C)Cc1ccccc1,CC(=O)C(C)(C)[CH]c1ccccc1 + [H],371
ethynyl,C#CCC(C)(C)C(C)=O,C#C[CH]C(C)(C)C(C)=O + [H],375
dimethylamino,CC(=O)C(C)(C)CN(C)C,CC(=O)C(C)(C)[CH]N(C)C + [H],382
amino,CC(=O)C(C)(C)CN,CC(=O)C(C)(C)[CH]N + [H],386
methylthio,CSCC(C)(C)C(C)=O,CS[CH]C(C)(C)C(C)=O + [H],387
formyl,CC(=O)C(C)(C)CC=O,CC(=O)C(C)(C)[CH]C=O + [H],387
acetamido,CC(=O)NCC(C)(C)C(C)=O,CC(=O)N[CH]C(C)(C)C(C)=O + [H],392
cyano,CC(=O)C(C)(C)CC#N,CC(=O)C(C)(C)[CH]C#N + [H],394
acetyl,CC(=O)CC(C)(C)C(C)=O,CC(=O)[CH]C(C)(C)C(C)=O + [H],394
mercapto,CC(=O)C(C)(C)CS,CC(=O)C(C)(C)[CH]S + [H],395
methoxy,COCC(C)(C)C(C)=O,CO[CH]C(C)(C)C(C)=O + [H],396
hydroxy,CC(=O)C(C)(C)CO,CC(=O)C(C)(C)[CH]O + [H],397
cyclopropyl,CC(=O)C(C)(C)CC1CC1,CC(=O)C(C)(C)[CH]C1CC1 + [H],402
carbamoyl,CC(=O)C(C)(C)CC(N)=O,CC(=O)C(C)(C)[CH]C(N)=O + [H],404
methoxycarbonyl,COC(=O)CC(C)(C)C(C)=O,COC(=O)[CH]C(C)(C)C(C)=O + [H],404
carboxy,CC(=O)C(C)(C)CC(=O)O,CC(=O)C(C)(C)[CH]C(=O)O + [H],404
tert-butyl,CC(=O)C(C)(C)CC(C)(C)C,CC(=O)C(C)(C)[CH]C(C)(C)C + [H],405
chloro,CC(=O)C(C)(C)CCl,CC(=O)C(C)(C)[CH]Cl + [H],407
benzyl,CC(=O)C(C)(C)CCc1ccccc1,CC(=O)C(C)(C)[CH]Cc1ccccc1 + [H],408
isopropyl,CC(=O)C(C)(C)CC(C)C,CC(=O)C(C)(C)[CH]C(C)C + [H],409
methyl,CCC(C)(C)C(C)=O,C[CH]C(C)(C)C(C)=O + [H],409
acetoxy,CC(=O)OCC(C)(C)C(C)=O,CC(=O)O[CH]C(C)(C)C(C)=O + [H],411
bromo,CC(=O)C(C)(C)CBr,CC(=O)C(C)(C)[CH]Br + [H],412
ethyl,CCCC(C)(C)C(C)=O,CC[CH]C(C)(C)C(C)=O + [H],412
nitro,CC(=O)C(C)(C)C[N+](=O)[O-],CC(=O)C(C)(C)[CH][N+](=O)[O-] + [H],412
fluoro,CC(=O)C(C)(C)CF,CC(=O)C(C)(C)[CH]F + [H],415
hydroxymethyl,CC(=O)C(C)(C)CCO,CC(=O)C(C)(C)[CH]CO + [H],418
methylsulfonyl,CC(=O)C(C)(C)CS(C)(=O)=O,CC(=O)C(C)(C)[CH]S(C)(=O)=O + [H],419
aminomethyl,CC(=O)C(C)(C)CCN,CC(=O)C(C)(C)[CH]CN + [H],421
H,CC(=O)C(C)(C)C,[CH2]C(C)(C)C(C)=O + [H],425
trifluoromethyl,CC(=O)C(C)(C)CC(F)(F)F,CC(=O)C(C)(C)[CH]C(F)(F)F + [H],426

**Deprotonation enthalpy**

substituent,molecule,product,deprotonation enthalpy (kJ/mol)
cyano,N#CC(O)CC(=O)CBr,N#CC(O)[CH-]C(=O)CBr,1403
4-cyanophenyl,N#Cc1ccc(C(O)CC(=O)CBr)cc1,N#Cc1ccc(C(O)[CH-]C(=O)CBr)cc1,1410
mercapto,O=C(CBr)CC(O)S,O=C([CH-]C(O)S)CBr,1417
phenoxy,O=C(CBr)CC(O)Oc1ccccc1,O=C([CH-]C(O)Oc1ccccc1)CBr,1427
acetamido,CC(=O)NC(O)CC(=O)CBr,CC(=O)NC(O)[CH-]C(=O)CBr,1427
ethynyl,C#CC(O)CC(=O)CBr,C#CC(O)[CH-]C(=O)CBr,1438
vinyl,C=CC(O)CC(=O)CBr,C=CC(O)[CH-]C(=O)CBr,1447
H,O=C(CBr)CCO,O=C([CH-]CO)CBr,1458

**Proton affinity**

substituent,molecule,product,proton affinity (kJ/mol)
trifluoromethyl,FC(F)(F)c1cc(S)no1,FC(F)(F)c1cc(S)[nH+]o1,816
formyl,O=Cc1cc(S)no1,O=Cc1cc(S)[nH+]o1,827
methylsulfonyl,CS(=O)(=O)c1cc(S)no1,CS(=O)(=O)c1cc(S)[nH+]o1,829
fluoro,Fc1cc(S)no1,Fc1cc(S)[nH+]o1,830
carboxy,O=C(O)c1cc(S)no1,O=C(O)c1cc(S)[nH+]o1,836
H,Sc1ccon1,Sc1cco[nH+]1,852
mercapto,Sc1cc(S)on1,Sc1cc(S)o[nH+]1,863
vinyl,C=Cc1cc(S)no1,C=Cc1cc(S)[nH+]o1,873
propynyl,CC#Cc1cc(S)no1,CC#Cc1cc(S)[nH+]o1,876
methylthio,CSc1cc(S)no1,CSc1cc(S)[nH+]o1,880
dimethylphosphino,CP(C)c1cc(S)no1,CP(C)c1cc(S)[nH+]o1,881
benzyl,Sc1cc(Cc2ccccc2)on1,Sc1cc(Cc2ccccc2)o[nH+]1,884
dimethylamino,CN(C)c1cc(S)no1,CN(C)c1cc(S)[nH+]o1,925